**Computed bond dissociation enthalpy by substituent (isolated molecules, 298.15 K, from a machine-learned potential, ±0.02 eV)**

substituent	molecule	product	bond dissociation enthalpy (eV)
vinyl	C=CCC(=O)N(C)CC(N)=O	[CH2]C=C + CN([C]=O)CC(N)=O	3.150
ethynyl	C#CCC(=O)N(C)CC(N)=O	C#C[CH2] + CN([C]=O)CC(N)=O	3.255
cyano	CN(CC(N)=O)C(=O)CC#N	CN([C]=O)CC(N)=O + [CH2]C#N	3.384
methylthio	CSCC(=O)N(C)CC(N)=O	[CH2]SC + CN([C]=O)CC(N)=O	3.465
mercapto	CN(CC(N)=O)C(=O)CS	CN([C]=O)CC(N)=O + [CH2]S	3.487
amino	CN(CC(N)=O)C(=O)CN	CN([C]=O)CC(N)=O + [CH2]N	3.499
acetyl	CC(=O)CC(=O)N(C)CC(N)=O	[CH2]C(C)=O + CN([C]=O)CC(N)=O	3.560
methoxy	COCC(=O)N(C)CC(N)=O	[CH2]OC + CN([C]=O)CC(N)=O	3.584
acetamido	CC(=O)NCC(=O)N(C)CC(N)=O	[CH2]NC(C)=O + CN([C]=O)CC(N)=O	3.596
nitro	CN(CC(N)=O)C(=O)C[N+](=O)[O-]	CN([C]=O)CC(N)=O + [CH2][N+](=O)[O-]	3.607
methoxycarbonyl	COC(=O)CC(=O)N(C)CC(N)=O	[CH2]C(=O)OC + CN([C]=O)CC(N)=O	3.619
bromo	CN(CC(N)=O)C(=O)CBr	CN([C]=O)CC(N)=O + [CH2]Br	3.677
carbamoyl	CN(CC(N)=O)C(=O)CC(N)=O	CN([C]=O)CC(N)=O + [CH2]C(N)=O	3.704
acetoxy	CC(=O)OCC(=O)N(C)CC(N)=O	[CH2]OC(C)=O + CN([C]=O)CC(N)=O	3.724
hydroxy	CN(CC(N)=O)C(=O)CO	CN([C]=O)CC(N)=O + [CH2]O	3.740
methyl	CCC(=O)N(C)CC(N)=O	[CH2]C + CN([C]=O)CC(N)=O	3.788
tert-butyl	CN(CC(N)=O)C(=O)CC(C)(C)C	CN([C]=O)CC(N)=O + [CH2]C(C)(C)C	3.788
isopropyl	CC(C)CC(=O)N(C)CC(N)=O	[CH2]C(C)C + CN([C]=O)CC(N)=O	3.819
H	CC(=O)N(C)CC(N)=O	[CH3] + CN([C]=O)CC(N)=O	3.835
hydroxymethyl	CN(CC(N)=O)C(=O)CCO	CN([C]=O)CC(N)=O + [CH2]CO	3.936

substituent	molecule	product	bond dissociation enthalpy (eV)
phenyl	O=C(Nc1ccccc1)Nc1ccco1	O=C([N]c1ccco1)Nc1ccccc1 + [H]	3.446
propargyl	C#CCNC(=O)Nc1ccco1	C#CCNC(=O)[N]c1ccco1 + [H]	3.478
carboxymethyl	O=C(O)CNC(=O)Nc1ccco1	O=C(O)CNC(=O)[N]c1ccco1 + [H]	3.485
H	NC(=O)Nc1ccco1	NC(=O)[N]c1ccco1 + [H]	3.508
hydroxy	O=C(NO)Nc1ccco1	O=C([N]c1ccco1)NO + [H]	3.534
2-furyl	O=C(Nc1ccco1)Nc1ccco1	O=C([N]c1ccco1)Nc1ccco1 + [H]	3.598
mercapto	O=C(NS)Nc1ccco1	O=C([N]c1ccco1)NS + [H]	3.605
methylsulfonyl	CS(=O)(=O)NC(=O)Nc1ccco1	CS(=O)(=O)NC(=O)[N]c1ccco1 + [H]	3.637